Reaction enthalpies from bond strengths (computed, isolated molecules, 298.15 K, bond dissociation enthalpies in kJ/mol, ±2 kJ/mol)

CC#Cc1ccc(C)cc1 + [H][H] -> C + C#Cc1ccc(C)cc1: ΔH -34.2 kJ/mol
  broken: C-C in CC#Cc1ccc(C)cc1 512.3, H-H in [H][H] 435.4
  formed: C-H in C 438.0, C-H in C#Cc1ccc(C)cc1 543.9